Computed deprotonation enthalpies of CP(C)C1CCC1CN (gas phase, 298.15 K, ±0.02 eV)

ion formed: atom; deprotonation enthalpy (eV)
CP(C)C1CCC1C[NH-]: N; 16.822